Electron affinities of radicals (computed, isolated molecules, 298.15 K, ±2 kJ/mol)

{"radical": "[CH2]C(=O)C1C=C1", "anion": "[CH2-]C(=O)C1C=C1", "electron_affinity_kj_per_mol": 169}
{"radical": "[CH2]C(=O)c1ccc(C(=O)OC)[nH]1", "anion": "[CH2-]C(=O)c1ccc(C(=O)OC)[nH]1", "electron_affinity_kj_per_mol": 229}
{"radical": "COC(=O)C1=CC=C(C(C)=O)[N]1", "anion": "COC(=O)c1ccc(C(C)=O)[n-]1", "electron_affinity_kj_per_mol": 324}